## Computed reaction energies (isolated molecules, 298.15 K, machine-learned potential, ±0.7 kcal/mol)

reaction	ΔH (kcal/mol)	ΔG (kcal/mol)
Fc1ccccc1Br + O[N+](=O)[O-] (nitric acid) ⇌ O=[N+]([O-])c1ccc(Br)c(F)c1 + O (water)	-28.3	-27.0